**Vibrations (computed, gas phase, harmonic)**

N#C[C@@](N)(CC(N)=O)Oc1ccccc1, C10H11N3O2:

Harmonic vibrations (cm^-1): 24, 35, 57, 93, 99, 121, 170, 234, 271, 306, 314, 350, 365, 408, 423, 462, 487, 503, 526, 563, 594, 606, 627, 648, 694, 712, 751, 802, 825, 853, 869, 890, 916, 941, 989, 1006, 1014, 1021, 1030, 1044, 1094, 1106, 1173, 1184, 1207, 1245, 1285, 1309, 1315, 1348, 1381, 1433, 1472, 1487, 1528, 1634, 1637, 1643, 1648, 1762, 2289, 3084, 3142, 3185, 3193, 3202, 3210, 3215, 3492, 3604, 3606, 3745
Zero-point energy: 127.9 kcal/mol
Entropy at 298.15 K (vibrations below 60 cm^-1 counted as 60): 493.8 J/(mol K)
Rotational constants (GHz): 0.992, 0.431, 0.349

N#C[C@@](N)(CC1CC1)Oc1ccccc1, C12H14N2O:

Harmonic vibrations (cm^-1): 21, 50, 59, 82, 108, 133, 174, 207, 270, 279, 334, 351, 366, 398, 423, 469, 477, 507, 554, 597, 627, 654, 711, 736, 782, 796, 816, 832, 840, 851, 857, 904, 929, 941, 972, 987, 1005, 1009, 1022, 1042, 1044, 1055, 1081, 1094, 1153, 1170, 1172, 1185, 1208, 1229, 1245, 1261, 1306, 1308, 1314, 1348, 1385, 1435, 1474, 1479, 1486, 1521, 1528, 1636, 1643, 1662, 2289, 3060, 3112, 3147, 3152, 3162, 3184, 3192, 3200, 3209, 3217, 3235, 3248, 3514, 3607
Zero-point energy: 150.3 kcal/mol
Entropy at 298.15 K (vibrations below 60 cm^-1 counted as 60): 492.9 J/(mol K)
Rotational constants (GHz): 1.032, 0.414, 0.329